**Enthalpies of homolysis, computed (isolated molecules, 298.15 K, some bonds left out, ±0.02 eV)**

**CC(CC=O)CC=O**

bond  radicals formed                         enthalpy of homolysis (eV)
C-C   C[CH]CC=O + [CH2]C=O                    3.527
C-C   [CH2]C(C)CC=O + formyl radical, [CH]=O  3.636
C-C   methyl radical, [CH3] + O=CC[CH]CC=O    3.833
C-H   CC(C[C]=O)CC=O + hydrogen atom, [H]     3.880
C-H   CC([CH]C=O)CC=O + hydrogen atom, [H]    3.926
C-H   C[C](CC=O)CC=O + hydrogen atom, [H]     4.198
C-H   [CH2]C(CC=O)CC=O + hydrogen atom, [H]   4.425

**CC(CC=O)CCO**

bond  radicals formed                          enthalpy of homolysis (eV)
C-C   C[CH]CCO + [CH2]C=O                      3.600
C-C   [CH2]C(C)CCO + formyl radical, [CH]=O    3.718
C-C   methyl radical, [CH3] + O=CC[CH]CCO      3.813
C-C   [CH2]C(C)CC=O + [CH2]O                   3.832
C-H   CC([CH]C=O)CCO + hydrogen atom, [H]      3.871
C-C   C[CH]CC=O + [CH2]CO                      3.896
C-H   CC(C[C]=O)CCO + hydrogen atom, [H]       3.910
C-H   CC(C[CH]O)CC=O + hydrogen atom, [H]      4.095
C-O   [CH2]CC(C)CC=O + hydroxyl radical, [OH]  4.145
C-H   CC([CH]CO)CC=O + hydrogen atom, [H]      4.355
C-H   [CH2]C(CC=O)CCO + hydrogen atom, [H]     4.416
O-H   CC(CC=O)CC[O] + hydrogen atom, [H]       4.642

**CC(CC=O)CS(C)(=O)=O**

bond  radicals formed                                enthalpy of homolysis (eV)
C-S   CC(CC=O)C[S](=O)=O + methyl radical, [CH3]     3.122
C-S   [CH2]C(C)CC=O + C[S](=O)=O                     3.177
C-C   C[CH]CS(C)(=O)=O + [CH2]C=O                    3.488
C-C   [CH2]C(C)CS(C)(=O)=O + formyl radical, [CH]=O  3.707
C-C   methyl radical, [CH3] + CS(=O)(=O)C[CH]CC=O    3.811
C-H   CC(C[C]=O)CS(C)(=O)=O + hydrogen atom, [H]     3.909
C-H   CC([CH]C=O)CS(C)(=O)=O + hydrogen atom, [H]    3.950
C-C   C[CH]CC=O + [CH2]S(C)(=O)=O                    3.998
C-H   C[C](CC=O)CS(C)(=O)=O + hydrogen atom, [H]     4.146
C-H   CC([CH]S(C)(=O)=O)CC=O + hydrogen atom, [H]    4.379
C-H   [CH2]C(CC=O)CS(C)(=O)=O + hydrogen atom, [H]   4.451
C-H   [CH2]S(=O)(=O)CC(C)CC=O + hydrogen atom, [H]   4.512